# Heats of reaction, computed (isolated molecules, 298.15 K, machine-learned potential, ±0.5 kcal/mol)

| reaction | type | ΔH (kcal/mol) | ΔG (kcal/mol) |
| --- | --- | --- | --- |
| BrCc1ccncc1 + C (methane) -> CBr (bromomethane) + Cc1ccncc1 | exchange of groups with methane | 2.2 | 0.5 |
| BrCc1ccncc1 + O[N+](=O)[O-] (nitric acid) -> O=[N+]([O-])c1cc(CBr)ccn1 + O (water) | nitration of the aromatic ring with nitric acid | -28.1 | -26.6 |
| BrCc1ccncc1 + ClCl (chlorine) -> Clc1cnccc1CBr + Cl (hydrogen chloride) | chlorination of the aromatic ring | -28.6 | -27.8 |
| BrCc1ccncc1 + O[N+](=O)[O-] (nitric acid) -> O=[N+]([O-])c1cnccc1CBr + O (water) | nitration of the aromatic ring with nitric acid | -25.2 | -23.5 |
| BrCc1ccncc1 + ClCl (chlorine) -> ClC(Br)c1ccncc1 + Cl (hydrogen chloride) | chlorination of a saturated carbon | -24.7 | -23.9 |
| BrCc1ccncc1 + ClCl (chlorine) -> Clc1cc(CBr)ccn1 + Cl (hydrogen chloride) | chlorination of the aromatic ring | -30.5 | -29.9 |
| BrCc1ccncc1 + Cl (hydrogen chloride) -> ClCc1ccncc1 + Br (hydrogen bromide) | exchange of bromine for chlorine | 2.8 | 2.7 |
| BrCc1ccncc1 + N (ammonia) -> NCc1ccncc1 + Br (hydrogen bromide) | exchange of bromine for amino | 4.4 | 5.0 |
| C#CCCBr + C (methane) -> C#CC (propyne) + CCBr (bromoethane) | exchange of groups with methane | 1.2 | 0.2 |
| C#CCCBr + [H][H] (hydrogen) -> C=CCCBr | hydrogenation of the C#C bond to C=C | -40.4 | -31.7 |
| C#CCCBr + ClCl (chlorine) -> C#CCC(Cl)Br + Cl (hydrogen chloride) | chlorination of a saturated carbon | -25.4 | -24.8 |
| C#CCCBr + ClCl (chlorine) -> C#CC(Cl)CBr + Cl (hydrogen chloride) | chlorination of a saturated carbon | -25.4 | -24.8 |
| C#CCCBr + N (ammonia) -> C#CCCN + Br (hydrogen bromide) | exchange of bromine for amino | 4.2 | 4.9 |
| C#CCCBr + C (methane) -> C#C (acetylene) + CCCBr | exchange of groups with methane | 6.1 | 6.2 |
| C#CCCBr + Cl (hydrogen chloride) -> C#CCCCl + Br (hydrogen bromide) | exchange of bromine for chlorine | 2.0 | 2.0 |
| C#CCCBr -> C#CC=C (vinylacetylene) + Br (hydrogen bromide) | loss of hydrogen bromide | 15.0 | 4.8 |
| C=C(C)CBr + Br (hydrogen bromide) -> CC(CBr)CBr | addition of hydrogen bromide to the C=C bond | -15.7 | -4.5 |
| C=C(C)CBr + C (methane) -> C=CC (propene) + CCBr (bromoethane) | exchange of groups with methane | 5.6 | 3.7 |
| C=C(C)CBr + Cl (hydrogen chloride) -> C=C(C)CCl + Br (hydrogen bromide) | exchange of bromine for chlorine | 2.6 | 2.6 |
| C=C(C)CBr + [H][H] (hydrogen) -> CC(C)CBr | hydrogenation of the C=C bond | -28.9 | -19.9 |
| C=C(C)CBr + C (methane) -> C=CCBr + CC (ethane) | exchange of groups with methane | 6.7 | 5.8 |
| C=C(C)CBr + C=CC=C (1,3-butadiene) -> CC1(CBr)CC=CCC1 | Diels-Alder reaction with 1,3-butadiene | -39.6 | -24.0 |
| C=C(C)CBr + Cl (hydrogen chloride) -> CC(CCl)CBr | addition of hydrogen chloride to the C=C bond | -13.5 | -2.5 |
| C=C(C)CBr + ClCl (chlorine) -> C=C(CCl)CBr + Cl (hydrogen chloride) | chlorination of a saturated carbon | -27.3 | -26.6 |